# Calculated bond lengths and angles (gas phase, atoms numbered as in the SMILES, hydrogens last)

## N[C@@](O)(CO)CC1CC1

bond,length (Å)
N1-C2,1.440
C2-O3,1.428
C2-C4,1.527
C4-O5,1.410
C2-C6,1.526
C6-C7,1.505
C7-C8,1.512
C8-C9,1.504
C9-C7,1.498

angle,value (degrees)
N1-C2-O3,109.2
N1-C2-C4,106.6
N1-C2-C6,108.9
O3-C2-C4,108.2
O3-C2-C6,110.9
C4-C2-C6,112.9
C2-C4-O5,112.0
C2-C6-C7,114.1
C6-C7-C8,120.3
C6-C7-C9,119.2
C8-C7-C9,59.9
C7-C8-C9,59.6
C8-C9-C7,60.5

## N[C@@](O)(CO)CCCO

bond,length (Å)
N1-C2,1.461
C2-O3,1.419
C2-C4,1.525
C4-O5,1.414
C2-C6,1.526
C6-C7,1.528
C7-C8,1.522
C8-O9,1.418

angle,value (degrees)
N1-C2-O3,107.8
N1-C2-C4,106.2
N1-C2-C6,115.8
O3-C2-C4,107.9
O3-C2-C6,108.1
C4-C2-C6,110.8
C2-C4-O5,109.4
C2-C6-C7,117.1
C6-C7-C8,116.2
C7-C8-O9,113.4

## N[C@@](O)(CO)Cc1ccccc1

bond,length (Å)
N1-C2,1.439
C2-O3,1.426
C2-C4,1.526
C4-O5,1.411
C2-C6,1.533
C6-C7,1.502
C7:C8,1.396
C8:C9,1.392
C9:C10,1.390
C10:C11,1.392
C11:C12,1.390
C12:C7,1.397

angle,value (degrees)
N1-C2-O3,109.1
N1-C2-C4,106.9
N1-C2-C6,108.5
O3-C2-C4,108.6
O3-C2-C6,110.9
C4-C2-C6,112.7
C2-C4-O5,111.9
C2-C6-C7,113.2
C6-C7-C8,120.8
C6-C7-C12,120.5
C8-C7-C12,118.7
C7-C8-C9,120.8
C8-C9-C10,120.0
C9-C10-C11,119.7

## N[C@@](O)(CO)Cc1ccncc1

bond,length (Å)
N1-C2,1.447
C2-O3,1.421
C2-C4,1.525
C4-O5,1.408
C2-C6,1.536
C6-C7,1.500
C7:C8,1.394
C8:C9,1.390
C9:N10,1.335
N10:C11,1.336
C11:C12,1.390
C12:C7,1.394

angle,value (degrees)
N1-C2-O3,113.5
N1-C2-C4,107.2
N1-C2-C6,110.0
O3-C2-C4,104.5
O3-C2-C6,111.1
C4-C2-C6,110.3
C2-C4-O5,111.5
C2-C6-C7,112.8
C6-C7-C8,121.5
C6-C7-C12,121.6
C8-C7-C12,116.8
C7-C8-C9,119.4
C8-C9-N10,123.9
C9-N10-C11,116.6

## N[C@@](O)(CO)c1ccc(Cl)cc1

bond,length (Å)
N1-C2,1.435
C2-O3,1.437
C2-C4,1.527
C4-O5,1.412
C2-C6,1.516
C6:C7,1.395
C7:C8,1.389
C8:C9,1.388
C9-Cl10,1.731
C9:C11,1.388
C11:C12,1.390
C12:C6,1.395

angle,value (degrees)
N1-C2-O3,113.7
N1-C2-C4,108.5
N1-C2-C6,110.6
O3-C2-C4,103.0
O3-C2-C6,110.7
C4-C2-C6,110.1
C2-C4-O5,111.1
C2-C6-C7,120.2
C2-C6-C12,120.7
C7-C6-C12,119.0
C6-C7-C8,120.8
C7-C8-C9,119.2
C8-C9-Cl10,119.4
C8-C9-C11,121.0

## N[C@@](O)(COc1ccccc1)OC(F)(F)F

bond,length (Å)
N1-C2,1.417
C2-O3,1.371
C2-C4,1.518
C4-O5,1.410
O5-C6,1.367
C6:C7,1.390
C7:C8,1.395
C8:C9,1.386
C9:C10,1.394
C10:C11,1.385
C2-O12,1.476
O12-C13,1.338
C13-F14,1.327
C13-F15,1.339
C13-F16,1.335
C11:C6,1.394

angle,value (degrees)
N1-C2-O3,107.8
N1-C2-C4,110.5
N1-C2-O12,112.4
O3-C2-C4,112.1
O3-C2-O12,111.2
C4-C2-O12,102.8
C2-C4-O5,106.2
C4-O5-C6,117.6
O5-C6-C7,124.0
O5-C6-C11,115.6
C7-C6-C11,120.5
C6-C7-C8,119.1
C7-C8-C9,120.9
C8-C9-C10,119.3